Bond strengths, computed (gas phase, 298.15 K, ±0.017 eV):

FC(S)Cl

bond: radicals formed, bond dissociation enthalpy (eV)
C-S: F[CH]Cl + [SH], 3.119
C-Cl: F[CH]S + [Cl], 3.420
S-H: FC([S])Cl + [H], 3.834
C-H: F[C](S)Cl + [H], 4.119
C-F: [F] + S[CH]Cl, 4.545

FC([SiH3])Cl

C-Cl: F[CH][SiH3] + [Cl], 3.427
C-Si: F[CH]Cl + [SiH3], 3.482
C-H: F[C]([SiH3])Cl + [H], 3.982
Si-H: FC([SiH2])Cl + [H], 4.013
C-F: [F] + [SiH3][CH]Cl, 4.450

N#CC(F)Cl

C-Cl: N#C[CH]F + [Cl], 3.131
C-H: N#C[C](F)Cl + [H], 3.968
C-F: N#C[CH]Cl + [F], 4.226
C-C: [C]#N + F[CH]Cl, 4.718

NC(F)Cl

C-Cl: N[CH]F + [Cl], 3.646
C-N: [NH2] + F[CH]Cl, 4.090
C-H: N[C](F)Cl + [H], 4.211
N-H: [NH]C(F)Cl + [H], 4.570
C-F: N[CH]Cl + [F], 4.867

O=CC(F)Cl

C-Cl: O=C[CH]F + [Cl], 3.143
C-C: [CH]=O + F[CH]Cl, 3.427
C-H: O=C[C](F)Cl + [H], 3.852
C-H: O=[C]C(F)Cl + [H], 3.976
C-F: O=C[CH]Cl + [F], 4.294

O=[N+]([O-])C(F)Cl

C-N: O=[N+][O-] + F[CH]Cl, 2.278
C-Cl: O=[N+]([O-])[CH]F + [Cl], 3.397
C-H: O=[N+]([O-])[C](F)Cl + [H], 4.283
C-F: O=[N+]([O-])[CH]Cl + [F], 4.540

O=[N+]([O-])c1ccc(C(F)Cl)cc1

C-Cl: O=[N+]([O-])c1ccc([CH]F)cc1 + [Cl], 3.064
C-N: O=[N+][O-] + FC(Cl)c1cc[c]cc1, 3.151
C-H: O=[N+]([O-])c1ccc([C](F)Cl)cc1 + [H], 3.778
C-F: O=[N+]([O-])c1ccc([CH]Cl)cc1 + [F], 4.232
C-C: O=[N+]([O-])c1cc[c]cc1 + F[CH]Cl, 4.431
C-H: O=[N+]([O-])c1c[c]c(C(F)Cl)cc1 + [H], 4.948
C-H: O=[N+]([O-])c1[c]cc(C(F)Cl)cc1 + [H], 5.026

OB(O)C(F)Cl

C-Cl: OB(O)[CH]F + [Cl], 3.310
C-H: OB(O)[C](F)Cl + [H], 3.882
C-B: O[B]O + F[CH]Cl, 4.378
C-F: OB(O)[CH]Cl + [F], 4.385
O-H: [O]B(O)C(F)Cl + [H], 5.106
B-O: [OH] + O[B]C(F)Cl, 6.560